Bond dissociation enthalpy by substituent, computed (gas phase, 298.15 K, ±0.02 eV)

| substituent | molecule | product | bond dissociation enthalpy (eV) |
| --- | --- | --- | --- |
| ethyl | CCC(O)C(=O)OCC#N | CCC(O)C(=O)O[CH]C#N + [H] | 3.941 |
| vinyl | C=CC(O)C(=O)OCC#N | C=CC(O)C(=O)O[CH]C#N + [H] | 3.950 |
| H | N#CCOC(=O)CO | N#C[CH]OC(=O)CO + [H] | 3.950 |
| acetamido | CC(=O)NC(O)C(=O)OCC#N | CC(=O)NC(O)C(=O)O[CH]C#N + [H] | 3.972 |
| fluoro | N#CCOC(=O)C(O)F | N#C[CH]OC(=O)C(O)F + [H] | 3.979 |
| acetyl | CC(=O)C(O)C(=O)OCC#N | CC(=O)C(O)C(=O)O[CH]C#N + [H] | 3.989 |
| trifluoromethyl | N#CCOC(=O)C(O)C(F)(F)F | N#C[CH]OC(=O)C(O)C(F)(F)F + [H] | 3.990 |
| methylsulfonyl | CS(=O)(=O)C(O)C(=O)OCC#N | CS(=O)(=O)C(O)C(=O)O[CH]C#N + [H] | 4.011 |